Effects of one substituent, calculated (isolated molecules, 298.15 K, machine-learned potential, ±2 kJ/mol)

Bond dissociation enthalpy:

substituent: molecule; product; bond dissociation enthalpy (kJ/mol)
- acetyl: CC(=O)c1cccc(C(=O)NCN(C)C)c1; CC(=O)c1cccc(C([NH])=O)c1 + [CH2]N(C)C; 372.9
- nitro: CN(C)CNC(=O)c1cccc([N+](=O)[O-])c1; [CH2]N(C)C + [NH]C(=O)c1cccc([N+](=O)[O-])c1; 377.0
- carbamoyl: CN(C)CNC(=O)c1cccc(C(N)=O)c1; [CH2]N(C)C + [NH]C(=O)c1cccc(C(N)=O)c1; 375.0
- acetamido: CC(=O)Nc1cccc(C(=O)NCN(C)C)c1; CC(=O)Nc1cccc(C([NH])=O)c1 + [CH2]N(C)C; 374.5
- methoxycarbonyl: COC(=O)c1cccc(C(=O)NCN(C)C)c1; COC(=O)c1cccc(C([NH])=O)c1 + [CH2]N(C)C; 374.0
- cyclopropyl: CN(C)CNC(=O)c1cccc(C2CC2)c1; [CH2]N(C)C + [NH]C(=O)c1cccc(C2CC2)c1; 369.2
- formyl: CN(C)CNC(=O)c1cccc(C=O)c1; [CH2]N(C)C + [NH]C(=O)c1cccc(C=O)c1; 375.0
- bromo: CN(C)CNC(=O)c1cccc(Br)c1; [CH2]N(C)C + [NH]C(=O)c1cccc(Br)c1; 374.1
- trifluoromethyl: CN(C)CNC(=O)c1cccc(C(F)(F)F)c1; [CH2]N(C)C + [NH]C(=O)c1cccc(C(F)(F)F)c1; 374.9
- methylthio: CSc1cccc(C(=O)NCN(C)C)c1; CSc1cccc(C([NH])=O)c1 + [CH2]N(C)C; 369.6
- amino: CN(C)CNC(=O)c1cccc(N)c1; [CH2]N(C)C + [NH]C(=O)c1cccc(N)c1; 372.9
- methylsulfonyl: CN(C)CNC(=O)c1cccc(S(C)(=O)=O)c1; [CH2]N(C)C + CS(=O)(=O)c1cccc(C([NH])=O)c1; 377.0
- fluoro: CN(C)CNC(=O)c1cccc(F)c1; [CH2]N(C)C + [NH]C(=O)c1cccc(F)c1; 373.3
- isopropyl: CC(C)c1cccc(C(=O)NCN(C)C)c1; CC(C)c1cccc(C([NH])=O)c1 + [CH2]N(C)C; 371.5
- H: CN(C)CNC(=O)c1ccccc1; [CH2]N(C)C + [NH]C(=O)c1ccccc1; 372.0
- hydroxy: CN(C)CNC(=O)c1cccc(O)c1; [CH2]N(C)C + [NH]C(=O)c1cccc(O)c1; 373.1
- ethyl: CCc1cccc(C(=O)NCN(C)C)c1; CCc1cccc(C([NH])=O)c1 + [CH2]N(C)C; 372.1
- chloro: CN(C)CNC(=O)c1cccc(Cl)c1; [CH2]N(C)C + [NH]C(=O)c1cccc(Cl)c1; 373.8
- hydroxymethyl: CN(C)CNC(=O)c1cccc(CO)c1; [CH2]N(C)C + [NH]C(=O)c1cccc(CO)c1; 372.5
- methoxy: COc1cccc(C(=O)NCN(C)C)c1; COc1cccc(C([NH])=O)c1 + [CH2]N(C)C; 372.9

substituent: molecule; product; bond dissociation enthalpy (kJ/mol)
- phenyl: CC(CC(=O)O)c1ccccc1; C[C](CC(=O)O)c1ccccc1 + [H]; 368.2
- nitro: CC(CC(=O)O)[N+](=O)[O-]; C[C](CC(=O)O)[N+](=O)[O-] + [H]; 397.0
- formyl: CC(C=O)CC(=O)O; C[C](C=O)CC(=O)O + [H]; 367.3
- carbamoyl: CC(CC(=O)O)C(N)=O; C[C](CC(=O)O)C(N)=O + [H]; 384.0
- fluoro: CC(F)CC(=O)O; C[C](F)CC(=O)O + [H]; 415.8
- ethynyl: C#CC(C)CC(=O)O; C#C[C](C)CC(=O)O + [H]; 367.3
- amino: CC(N)CC(=O)O; C[C](N)CC(=O)O + [H]; 382.7
- aminomethyl: CC(CN)CC(=O)O; C[C](CN)CC(=O)O + [H]; 402.2
- acetoxy: CC(=O)OC(C)CC(=O)O; C[C](CC(=O)O)OC(C)=O + [H]; 413.6
- methylthio: CSC(C)CC(=O)O; CS[C](C)CC(=O)O + [H]; 384.5
- ethyl: CCC(C)CC(=O)O; CC[C](C)CC(=O)O + [H]; 408.1
- carboxy: CC(CC(=O)O)C(=O)O; C[C](CC(=O)O)C(=O)O + [H]; 384.5
- methyl: CC(C)CC(=O)O; C[C](C)CC(=O)O + [H]; 406.1
- methylsulfonyl: CC(CC(=O)O)S(C)(=O)=O; C[C](CC(=O)O)S(C)(=O)=O + [H]; 404.4
- methylsulfonyloxy: CC(CC(=O)O)OS(C)(=O)=O; C[C](CC(=O)O)OS(C)(=O)=O + [H]; 419.3
- mercapto: CC(S)CC(=O)O; C[C](S)CC(=O)O + [H]; 395.0
- cyclopropyl: CC(CC(=O)O)C1CC1; C[C](CC(=O)O)C1CC1 + [H]; 403.6
- vinyl: C=CC(C)CC(=O)O; C=C[C](C)CC(=O)O + [H]; 351.6
- dimethylamino: CC(CC(=O)O)N(C)C; C[C](CC(=O)O)N(C)C + [H]; 393.0
- peroxycarboxy: CC(CC(=O)O)C(=O)OO; C[C](CC(=O)O)C(=O)OO + [H]; 385.6

Deprotonation enthalpy:

substituent: molecule; product; deprotonation enthalpy (kJ/mol)
- bromo: O=C(O)CCCBr; O=C(O)[CH-]CCBr; 1502.0
- 4-nitrophenyl: O=C(O)CCCc1ccc([N+](=O)[O-])cc1; O=C(O)[CH-]CCc1ccc([N+](=O)[O-])cc1; 1492.7
- acetoxy: CC(=O)OCCCC(=O)O; CC(=O)OCC[CH-]C(=O)O; 1525.3
- vinyl: C=CCCCC(=O)O; C=CCC[CH-]C(=O)O; 1535.7
- cyanomethyl: N#CCCCCC(=O)O; N#CCCC[CH-]C(=O)O; 1491.0
- hydroxymethyl: O=C(O)CCCCO; O=C(O)[CH-]CCCO; 1494.4
- trifluoromethyl: O=C(O)CCCC(F)(F)F; O=C(O)[CH-]CCC(F)(F)F; 1507.5
- acetyl: CC(=O)CCCC(=O)O; CC(=O)CC[CH-]C(=O)O; 1518.3
- carboxymethyl: O=C(O)CCCCC(=O)O; O=C(O)[CH-]CCCC(=O)O; 1513.7
- cyclopropyl: O=C(O)CCCC1CC1; O=C(O)[CH-]CCC1CC1; 1541.2
- carboxy: O=C(O)CCCC(=O)O; O=C(O)[CH-]CCC(=O)O; 1500.8
- methoxy: COCCCC(=O)O; COCC[CH-]C(=O)O; 1533.5
- methoxycarbonyl: COC(=O)CCCC(=O)O; COC(=O)CC[CH-]C(=O)O; 1524.5
- acetamido: CC(=O)NCCCC(=O)O; CC(=O)NCC[CH-]C(=O)O; 1475.2
- cyano: N#CCCCC(=O)O; N#CCC[CH-]C(=O)O; 1494.5
- hydroxy: O=C(O)CCCO; O=C(O)[CH-]CCO; 1500.8
- formyl: O=CCCCC(=O)O; O=CCC[CH-]C(=O)O; 1513.1
- phenyl: O=C(O)CCCc1ccccc1; O=C(O)[CH-]CCc1ccccc1; 1528.1
- methylthio: CSCCCC(=O)O; CSCC[CH-]C(=O)O; 1521.8
- propargyl: C#CCCCCC(=O)O; C#CCCC[CH-]C(=O)O; 1521.4